# Computed electron affinities of radicals (isolated molecules, 298.15 K, ±0.5 kcal/mol)

radical: anion | electron affinity (kcal/mol)
C#CCC([O])(C#N)CCF: C#CCC([O-])(C#N)CCF | 77.9
[C]#CCC(O)(C#N)CCF: [C-]#CCC(O)(C#N)CCF | 88.5